Calculated geometry (isolated molecules, Å, at the energy minimum):

14
C4H6N4
C 1.382 0.609 0.384
N -3.215 0.564 -1.872
H -1.201 -0.375 0.700
N -2.146 0.341 -1.566
C 0.789 1.140 1.612
H -1.050 -1.737 -0.425
H 1.179 1.310 -0.425
C -0.685 -0.735 -0.193
H 2.461 0.553 0.518
H 1.307 -1.127 -0.864
N -0.948 0.172 -1.329
N 0.289 1.523 2.582
H 1.027 -1.471 0.841
C 0.811 -0.768 0.037
SMILES: N#CCCCN=[N+]=[N-]

14
C2H6BN3O2
H -0.554 -1.598 1.580
O 0.864 1.166 -1.879
H -0.061 -1.236 -0.849
H 1.402 -1.313 0.104
N -1.522 0.191 1.019
H 0.275 -0.085 1.963
H 0.413 0.548 -2.453
B 0.993 0.719 -0.595
H 1.840 2.382 -0.078
C 0.517 -0.701 -0.092
N -2.329 -0.315 0.238
O 1.593 1.539 0.309
C -0.289 -0.610 1.199
N -3.141 -0.689 -0.465
SMILES: [N-]=[N+]=NCCB(O)O